Bond dissociation enthalpies (computed, gas phase, 298.15 K, from a machine-learned potential, ±0.5 kcal/mol)

**COC1CC(=O)N(OC(C)=O)C1**

bond	radicals formed	bond dissociation enthalpy (kcal/mol)
C-O	methyl radical, [CH3] + CC(=O)ON1CC([O])CC1=O	83.4
C-O	methoxy radical, C[O] + CC(=O)ON1C[CH]CC1=O	83.7
N-O	COC1C[N]C(=O)C1 + CC([O])=O	58.1
C-O	COC1CC(=O)N([O])C1 + acetyl radical, C[C]=O	68.7
C-C	COC1CC(=O)N(O[C]=O)C1 + methyl radical, [CH3]	95.2
C-H	[CH2]OC1CC(=O)N(OC(C)=O)C1 + hydrogen atom, [H]	96.5
C-H	CO[C]1CC(=O)N(OC(C)=O)C1 + hydrogen atom, [H]	94.1
C-H	COC1[CH]C(=O)N(OC(C)=O)C1 + hydrogen atom, [H]	96.4
C-H	[CH2]C(=O)ON1CC(OC)CC1=O + hydrogen atom, [H]	98.8
C-H	COC1[CH]N(OC(C)=O)C(=O)C1 + hydrogen atom, [H]	93.8

**COC1CC(=O)N(S(C)(=O)=O)C1**

bond	radicals formed	bond dissociation enthalpy (kcal/mol)
C-O	methyl radical, [CH3] + CS(=O)(=O)N1CC([O])CC1=O	85.5
C-O	methoxy radical, C[O] + CS(=O)(=O)N1C[CH]CC1=O	85.5
N-S	COC1C[N]C(=O)C1 + C[S](=O)=O	77.7
C-S	COC1CC(=O)N([S](=O)=O)C1 + methyl radical, [CH3]	78.5
C-H	[CH2]OC1CC(=O)N(S(C)(=O)=O)C1 + hydrogen atom, [H]	96.4
C-H	CO[C]1CC(=O)N(S(C)(=O)=O)C1 + hydrogen atom, [H]	96.1
C-H	COC1[CH]C(=O)N(S(C)(=O)=O)C1 + hydrogen atom, [H]	97.7
C-H	[CH2]S(=O)(=O)N1CC(OC)CC1=O + hydrogen atom, [H]	104.8
C-H	COC1[CH]N(S(C)(=O)=O)C(=O)C1 + hydrogen atom, [H]	95.5

**COC1CC(=O)N(SC)C1**

bond	radicals formed	bond dissociation enthalpy (kcal/mol)
C-O	methyl radical, [CH3] + CSN1CC([O])CC1=O	84.4
C-O	methoxy radical, C[O] + CSN1C[CH]CC1=O	84.8
N-S	COC1C[N]C(=O)C1 + C[S]	72.2
C-S	COC1CC(=O)N([S])C1 + methyl radical, [CH3]	64.4
C-H	[CH2]OC1CC(=O)N(SC)C1 + hydrogen atom, [H]	96.1
C-H	CO[C]1CC(=O)N(SC)C1 + hydrogen atom, [H]	95.2
C-H	COC1[CH]C(=O)N(SC)C1 + hydrogen atom, [H]	96.7
C-H	[CH2]SN1CC(OC)CC1=O + hydrogen atom, [H]	95.4
C-H	COC1[CH]N(SC)C(=O)C1 + hydrogen atom, [H]	93.3

**COC1CC(=O)N([N+](=O)[O-])C1**

bond	radicals formed	bond dissociation enthalpy (kcal/mol)
C-O	methyl radical, [CH3] + [O]C1CC(=O)N([N+](=O)[O-])C1	85.9
C-O	methoxy radical, C[O] + O=C1C[CH]CN1[N+](=O)[O-]	85.2
C-H	[CH2]OC1CC(=O)N([N+](=O)[O-])C1 + hydrogen atom, [H]	96.5
C-H	CO[C]1CC(=O)N([N+](=O)[O-])C1 + hydrogen atom, [H]	95.8
C-H	COC1[CH]C(=O)N([N+](=O)[O-])C1 + hydrogen atom, [H]	96.8
C-H	COC1[CH]N([N+](=O)[O-])C(=O)C1 + hydrogen atom, [H]	95.3
N-N	COC1C[N]C(=O)C1 + O=[N+][O-]	46.2

**COC1CNC(=O)C1**

bond	radicals formed	bond dissociation enthalpy (kcal/mol)
C-O	methyl radical, [CH3] + [O]C1CNC(=O)C1	84.4
C-O	methoxy radical, C[O] + O=C1C[CH]CN1	84.7
C-H	[CH2]OC1CNC(=O)C1 + hydrogen atom, [H]	96.1
C-H	CO[C]1CNC(=O)C1 + hydrogen atom, [H]	94.9
C-H	COC1[CH]NC(=O)C1 + hydrogen atom, [H]	93.1
N-H	COC1C[N]C(=O)C1 + hydrogen atom, [H]	108.0
C-H	COC1[CH]C(=O)NC1 + hydrogen atom, [H]	97.5

**CON1CC(Br)CC1=O**

bond	radicals formed	bond dissociation enthalpy (kcal/mol)
C-O	methyl radical, [CH3] + [O]N1CC(Br)CC1=O	58.1
N-O	methoxy radical, C[O] + O=C1CC(Br)C[N]1	59.8
C-Br	CON1C[CH]CC1=O + bromine atom, [Br]	68.3
C-H	[CH2]ON1CC(Br)CC1=O + hydrogen atom, [H]	99.1
C-H	CON1[CH]C(Br)CC1=O + hydrogen atom, [H]	89.4
C-H	CON1C[C](Br)CC1=O + hydrogen atom, [H]	97.3
C-H	CON1CC(Br)[CH]C1=O + hydrogen atom, [H]	93.8

**CON1CC(C#N)CC1=O**

bond	radicals formed	bond dissociation enthalpy (kcal/mol)
C-O	methyl radical, [CH3] + N#CC1CC(=O)N([O])C1	58.9
N-O	methoxy radical, C[O] + N#CC1C[N]C(=O)C1	60.0
C-C	CON1C[CH]CC1=O + [C]#N	116.7
C-H	[CH2]ON1CC(C#N)CC1=O + hydrogen atom, [H]	99.3
C-H	CON1[CH]C(C#N)CC1=O + hydrogen atom, [H]	94.8
C-H	CON1C[C](C#N)CC1=O + hydrogen atom, [H]	90.5
C-H	CON1CC(C#N)[CH]C1=O + hydrogen atom, [H]	96.9

**CON1CC(C(=O)O)CC1=O**

bond	radicals formed	bond dissociation enthalpy (kcal/mol)
C-O	methyl radical, [CH3] + [O]N1CC(C(=O)O)CC1=O	58.1
N-O	methoxy radical, C[O] + O=C1CC(C(=O)O)C[N]1	59.8
C-C	CON1C[CH]CC1=O + O=[C]O	90.1
C-O	CON1CC([C]=O)CC1=O + hydroxyl radical, [OH]	109.8
C-H	[CH2]ON1CC(C(=O)O)CC1=O + hydrogen atom, [H]	99.0
C-H	CON1[CH]C(C(=O)O)CC1=O + hydrogen atom, [H]	94.1
C-H	CON1C[C](C(=O)O)CC1=O + hydrogen atom, [H]	91.0
O-H	CON1CC(C([O])=O)CC1=O + hydrogen atom, [H]	110.0
C-H	CON1CC(C(=O)O)[CH]C1=O + hydrogen atom, [H]	95.8